**Calculated interaction energies (gas phase, molecules kept rigid in the shapes that they have in contact, zero with the same shapes far apart, ±0.1 kcal/mol)**

BCCO and benzene (c1ccccc1), B···C:

distance (Å),energy (kcal/mol)
2.39,-2.7
2.59,-4.8
2.79,-5.3
2.99,-5.0
3.19,-4.4
3.49,-3.3
3.79,-2.4
4.29,-1.3
4.79,-0.7
5.79,-0.2
6.79,0.0
8.79,0.0

C/[N+]([O-])=C/CF and thiophene (c1ccsc1), O···S:

distance (Å),energy (kcal/mol)
2.83,-3.2
3.03,-4.9
3.23,-5.3
3.43,-5.0
3.63,-4.5
3.93,-3.6
4.23,-2.7
4.73,-1.7
5.23,-1.1
6.23,-0.4
7.23,-0.2
9.23,-0.1

methanol (CO) and chlorine (ClCl), O···Cl:

distance (Å),energy (kcal/mol)
2.29,-0.9
2.49,-3.3
2.69,-3.8
2.89,-3.5
3.09,-3.0
3.39,-2.2
3.69,-1.5
4.19,-0.8
4.69,-0.5
5.69,-0.2
6.69,-0.1
8.69,0.0

[SiH3]OCC1CC1 and acetaldehyde (CC=O), C···C:

distance (Å),energy (kcal/mol)
3.02,-2.6
3.22,-4.3
3.42,-4.7
3.62,-4.5
3.82,-4.0
4.12,-3.1
4.42,-2.4
4.92,-1.6
5.42,-1.0
6.42,-0.5
7.42,-0.2
9.42,-0.1

trimethylamine (CN(C)C) and bromomethane (CBr), C···Br:

distance (Å),energy (kcal/mol)
3.62,-2.2
3.82,-3.8
4.02,-4.2
4.22,-4.0
4.42,-3.5
4.72,-2.7
5.02,-2.0
5.52,-1.2
6.02,-0.8
7.02,-0.3
8.02,-0.2
10.02,-0.1

C#CCP and phenol (Oc1ccccc1), C···H:

distance (Å),energy (kcal/mol)
1.95,-3.4
2.15,-5.9
2.35,-6.5
2.55,-6.1
2.75,-5.4
3.05,-4.2
3.35,-3.2
3.85,-1.9
4.35,-1.1
5.35,-0.4
6.35,-0.2
8.35,0.0